Calculated conformers (gas phase, atoms numbered as in the SMILES, hydrogens last, machine-learned potential, ±0.1 kcal/mol)

CN(C[Si](C)(C)C)C(=O)CS

conformer: shape | relative energy (kcal/mol)
- 1: C1-N2-C3-Si4 89°; N2-C3-Si4-C5 -63°; C1-N2-C8-O9 180°; N2-C8-C10-S11 -85°; C8-C10-S11-H28 -55° | 0.00
- 2: C1-N2-C3-Si4 -99°; N2-C3-Si4-C5 60°; C1-N2-C8-O9 -171°; N2-C8-C10-S11 -79°; C8-C10-S11-H28 -57° | 0.57
- 3: C1-N2-C3-Si4 91°; N2-C3-Si4-C5 -59°; C1-N2-C8-O9 -5°; N2-C8-C10-S11 -87°; C8-C10-S11-H28 -53° | 1.08
- 4: C1-N2-C3-Si4 -83°; N2-C3-Si4-C5 70°; C1-N2-C8-O9 177°; N2-C8-C10-S11 170°; C8-C10-S11-H28 13° | 1.32
- 5: C1-N2-C3-Si4 -58°; N2-C3-Si4-C5 81°; C1-N2-C8-O9 3°; N2-C8-C10-S11 -84°; C8-C10-S11-H28 -53° | 1.36

COC(=O)[C@H]1CC[C@H](SC)[C@H]1S(C)(=O)=O

- 1: C1-O2-C3-O4 4°; O2-C3-C5-C6 14°; C7-C8-S9-C10 170°; C8-C11-S12-C13 -145° | 0.00
- 2: C1-O2-C3-O4 -8°; O2-C3-C5-C6 157°; C7-C8-S9-C10 169°; C8-C11-S12-C13 65° | 0.03
- 3: C1-O2-C3-O4 3°; O2-C3-C5-C6 22°; C7-C8-S9-C10 74°; C8-C11-S12-C13 -143° | 0.79
- 4: C1-O2-C3-O4 -4°; O2-C3-C5-C6 105°; C7-C8-S9-C10 -73°; C8-C11-S12-C13 25° | 1.15
- 5: C1-O2-C3-O4 8°; O2-C3-C5-C6 -28°; C7-C8-S9-C10 176°; C8-C11-S12-C13 -171° | 1.22

COC(=O)[C@H]1CC[C@@H](SC)[C@H]1S(C)(=O)=O

- 1: C1-O2-C3-O4 -10°; O2-C3-C5-C6 161°; C7-C8-S9-C10 -171°; C8-C11-S12-C13 53° | 0.00
- 2: C1-O2-C3-O4 -9°; O2-C3-C5-C6 180°; C7-C8-S9-C10 -160°; C8-C11-S12-C13 -84° | 0.24
- 3: C1-O2-C3-O4 8°; O2-C3-C5-C6 -6°; C7-C8-S9-C10 -161°; C8-C11-S12-C13 -85° | 0.70
- 4: C1-O2-C3-O4 9°; O2-C3-C5-C6 -31°; C7-C8-S9-C10 -158°; C8-C11-S12-C13 -166° | 0.80
- 5: C1-O2-C3-O4 -9°; O2-C3-C5-C6 149°; C7-C8-S9-C10 53°; C8-C11-S12-C13 -57° | 1.10